Enthalpies of isomers of C9H6BrF3O (computed, gas phase, 298.15 K, machine-learned potential, ±0.03 eV):

isomer                              relative enthalpy (eV)
FC(F)(F)c1ccc([C@@H]2O[C@H]2Br)cc1  1.332
O=C(CBr)c1cccc(C(F)(F)F)c1          0.257
Cc1c(C=O)ccc(Br)c1C(F)(F)F          0.770
FC(F)(F)Oc1cccc(/C=C/Br)c1          0.856
O=C(CC(F)(F)F)c1cccc(Br)c1          0.223
O=C(Br)Cc1ccc(C(F)(F)F)cc1          0.000